# Computed bonds broken and formed (isolated molecules, 298.15 K, bond dissociation enthalpies in kcal/mol, from a machine-learned potential, ±0.5 kcal/mol)

CCOc1cc[nH]c1 + Cl (hydrogen chloride) -> CCCl (chloroethane) + Oc1cc[nH]c1: ΔH -0.8 kcal/mol
  broken: C-O in CCOc1cc[nH]c1 60.0, Cl-H in Cl (hydrogen chloride) 103.0
  formed: C-Cl in CCCl (chloroethane) 84.7, O-H in Oc1cc[nH]c1 79.1

CC(=O)N=CB(O)O + OO (hydrogen peroxide) -> ON=CB(O)O + CC(=O)O (acetic acid): ΔH -48.6 kcal/mol
  broken: N-C in CC(=O)N=CB(O)O 72.4, O-O in OO (hydrogen peroxide) 50.1
  formed: N-O in ON=CB(O)O 61.8, C-O in CC(=O)O (acetic acid) 109.3